Computed conformers (isolated molecules, atoms numbered as in the SMILES, hydrogens last, ±0.1 kcal/mol)

CN/C(=C/c1cccnc1)c1nn[nH]c1NCc1nc(F)oc1Cl

conformer: shape, ΔE (kcal/mol)
1: C1-N2-C3-C4 17°; C3-C4-C5-C6 -145°; N2-C3-C11-N12 43°; N14-C15-N16-C17 19°; C15-N16-C17-C18 70°, 0.00
2: C1-N2-C3-C4 -17°; C3-C4-C5-C6 141°; N2-C3-C11-N12 -36°; N14-C15-N16-C17 -47°; C15-N16-C17-C18 92°; hydrogen bond N14-H···N19 2.06 Å, 0.22
3: C1-N2-C3-C4 17°; C3-C4-C5-C6 43°; N2-C3-C11-N12 41°; N14-C15-N16-C17 47°; C15-N16-C17-C18 -92°; hydrogen bond N14-H···N19 2.06 Å, 0.29
4: C1-N2-C3-C4 -16°; C3-C4-C5-C6 -45°; N2-C3-C11-N12 -40°; N14-C15-N16-C17 92°; C15-N16-C17-C18 64°, 0.98
5: C1-N2-C3-C4 19°; C3-C4-C5-C6 38°; N2-C3-C11-N12 46°; N14-C15-N16-C17 -142°; C15-N16-C17-C18 49°, 3.62

C=CCC=C=CBr

1: C1-C2-C3-C4 122°; C2-C3-C4-C5 -6°, 0.00
2: C1-C2-C3-C4 116°; C2-C3-C4-C5 116°, 0.07
3: C1-C2-C3-C4 -117°; C2-C3-C4-C5 -114°, 0.14
4: C1-C2-C3-C4 -11°; C2-C3-C4-C5 117°, 0.24
5: C1-C2-C3-C4 121°; C2-C3-C4-C5 -119°, 0.52

CC(=O)CNc1cccc(O)c1

1: C1-C2-C4-N5 171°; C2-C4-N5-C6 160°; C4-N5-C6-C7 -161°; C9-C10-O11-H22 0°, 0.00
2: C1-C2-C4-N5 170°; C2-C4-N5-C6 159°; C4-N5-C6-C7 21°; C9-C10-O11-H22 -1°, 0.31
3: C1-C2-C4-N5 -171°; C2-C4-N5-C6 -158°; C4-N5-C6-C7 160°; C9-C10-O11-H22 179°, 0.69
4: C1-C2-C4-N5 27°; C2-C4-N5-C6 79°; C4-N5-C6-C7 -16°; C9-C10-O11-H22 0°, 1.55
5: C1-C2-C4-N5 26°; C2-C4-N5-C6 79°; C4-N5-C6-C7 166°; C9-C10-O11-H22 -1°, 1.65

CC(=O)NCc1cccc(N(C)C)c1

1: C1-C2-N4-C5 -176°; C2-N4-C5-C6 90°; N4-C5-C6-C7 110°; C9-C10-N11-C12 20°, 0.00
2: C1-C2-N4-C5 -174°; C2-N4-C5-C6 89°; N4-C5-C6-C7 102°; C9-C10-N11-C12 -19°, 0.09
3: C1-C2-N4-C5 174°; C2-N4-C5-C6 -94°; N4-C5-C6-C7 70°; C9-C10-N11-C12 -18°, 0.95
4: C1-C2-N4-C5 178°; C2-N4-C5-C6 173°; N4-C5-C6-C7 98°; C9-C10-N11-C12 163°, 1.15
5: C1-C2-N4-C5 176°; C2-N4-C5-C6 -148°; N4-C5-C6-C7 70°; C9-C10-N11-C12 -17°, 1.31

CC(C)(C)CC(=O)Nc1ccccc1

1: C1-C2-C5-C6 -178°; C2-C5-C6-O7 -79°; C5-C6-N8-C9 -174°; C6-N8-C9-C10 173°, 0.00
2: C1-C2-C5-C6 56°; C2-C5-C6-O7 77°; C5-C6-N8-C9 177°; C6-N8-C9-C10 7°, 0.00
3: C1-C2-C5-C6 -61°; C2-C5-C6-O7 0°; C5-C6-N8-C9 -180°; C6-N8-C9-C10 0°, 0.96
4: C1-C2-C5-C6 172°; C2-C5-C6-O7 28°; C5-C6-N8-C9 -1°; C6-N8-C9-C10 132°, 3.42

CC(=O)OC(=O)/C=C/[C@@H](O)c1ccc(Cl)cc1

1: C1-C2-O4-C5 172°; C2-O4-C5-O6 130°; O4-C5-C7-C8 175°; C7-C8-C9-O10 -9°; C8-C9-O10-H24 169°, 0.00
2: C1-C2-O4-C5 -41°; C2-O4-C5-O6 -10°; O4-C5-C7-C8 180°; C7-C8-C9-O10 -2°; C8-C9-O10-H24 172°, 0.10
3: C1-C2-O4-C5 158°; C2-O4-C5-O6 -44°; O4-C5-C7-C8 -9°; C7-C8-C9-O10 -4°; C8-C9-O10-H24 172°, 0.50
4: C1-C2-O4-C5 38°; C2-O4-C5-O6 12°; O4-C5-C7-C8 4°; C7-C8-C9-O10 124°; C8-C9-O10-H24 -54°, 1.09
5: C1-C2-O4-C5 38°; C2-O4-C5-O6 11°; O4-C5-C7-C8 179°; C7-C8-C9-O10 126°; C8-C9-O10-H24 171°, 1.27